Computed bonds broken and formed (isolated molecules, 298.15 K, bond dissociation enthalpies in kJ/mol, machine-learned potential, ±1.7 kJ/mol):

C1COC1 + O → OC1CCO1 + [H][H]: ΔH 38 kJ/mol
  broken: C-H in C1COC1 397, O-H in O 496
  formed: C-O in OC1CCO1 420, H-H in [H][H] 435